Molecules relaxed and distorted, computed positions (Å). Atoms in the order of the SMILES, hydrogens last

# O=C(CC(=O)C(F)(F)F)[C@H]1CO1

0.330 eV higher:
{"atoms": ["O", "C", "C", "C", "O", "C", "F", "F", "F", "C", "C", "O", "H", "H", "H", "H", "H"],
 "positions": [[0.418, -0.083, 2.853], [0.084, 0.03, 1.658], [-0.258, -1.091, 0.772], [0.318, -0.999, -0.597], [1.517, -0.853, -0.793], [-0.625, -1.187, -1.815], [-0.702, -2.497, -2.031], [-0.168, -0.606, -2.863], [-1.836, -0.75, -1.565], [-0.083, 1.445, 1.078], [0.893, 1.915, 0.048], [-0.392, 1.438, -0.306], [0.113, -2.037, 1.275], [-1.347, -1.183, 0.775], [-0.634, 2.135, 1.681], [1.713, 1.341, -0.199], [1.01, 2.97, -0.031]]}

Relaxed:
{"atoms": ["O", "C", "C", "C", "O", "C", "F", "F", "F", "C", "C", "O", "H", "H", "H", "H", "H"],
 "positions": [[0.389, -0.055, 2.839], [0.085, 0.07, 1.68], [-0.261, -1.12, 0.796], [0.325, -1.012, -0.588], [1.505, -0.887, -0.795], [-0.625, -1.2, -1.789], [-0.722, -2.516, -2.034], [-0.161, -0.607, -2.872], [-1.853, -0.749, -1.545], [-0.069, 1.433, 1.072], [0.883, 1.932, 0.074], [-0.41, 1.456, -0.313], [0.132, -2.013, 1.277], [-1.348, -1.187, 0.752], [-0.591, 2.145, 1.699], [1.71, 1.308, -0.235], [1.01, 3.002, -0.02]]}

# NCC(=O)/C=C(/O)c1ccc([N+](=O)[O-])cc1

0.295 eV higher:
{"atoms": ["N", "C", "C", "O", "C", "C", "O", "C", "C", "C", "C", "N", "O", "O", "C", "C", "H", "H", "H", "H", "H", "H", "H", "H", "H", "H"],
 "positions": [[1.745, 2.702, -3.285], [1.259, 2.97, -1.953], [0.746, 1.76, -1.177], [0.787, 0.647, -1.664], [0.248, 2.084, 0.169], [-0.186, 1.228, 1.12], [-0.458, 1.656, 2.378], [-0.419, -0.223, 1.007], [-1.1, -0.767, -0.082], [-1.341, -2.13, -0.145], [-0.885, -2.932, 0.889], [-1.132, -4.379, 0.823], [-1.72, -4.81, -0.158], [-0.735, -5.063, 1.755], [-0.213, -2.421, 1.988], [0.049, -1.019, 2.114], [1.009, 2.274, -3.831], [2.478, 2.005, -3.239], [2.05, 3.437, -1.359], [0.449, 3.704, -1.998], [0.318, 3.131, 0.447], [-0.234, 2.589, 2.449], [-1.442, -0.125, -0.876], [-1.868, -2.574, -0.974], [0.118, -3.085, 2.77], [0.516, -0.626, 2.897]]}

Relaxed:
{"atoms": ["N", "C", "C", "O", "C", "C", "O", "C", "C", "C", "C", "N", "O", "O", "C", "C", "H", "H", "H", "H", "H", "H", "H", "H", "H", "H"],
 "positions": [[1.745, 2.702, -3.285], [1.259, 2.97, -1.953], [0.746, 1.76, -1.177], [0.787, 0.647, -1.664], [0.248, 2.084, 0.169], [-0.186, 1.228, 1.12], [-0.458, 1.656, 2.378], [-0.419, -0.223, 1.007], [-1.1, -0.767, -0.082], [-1.341, -2.13, -0.145], [-0.885, -2.932, 0.889], [-1.132, -4.379, 0.823], [-1.72, -4.81, -0.158], [-0.735, -5.063, 1.755], [-0.213, -2.421, 1.988], [0.008, -1.054, 2.046], [1.009, 2.274, -3.831], [2.478, 2.005, -3.239], [2.05, 3.437, -1.359], [0.449, 3.704, -1.998], [0.318, 3.131, 0.447], [-0.234, 2.589, 2.449], [-1.442, -0.125, -0.876], [-1.868, -2.574, -0.974], [0.118, -3.085, 2.77], [0.516, -0.626, 2.897]]}